## Computed binding of pairs of molecules (isolated molecules, best geometry found, against the relaxed molecules far apart, ±0.1 kcal/mol)

{"pair": "acetamide (CC(N)=O) with nitromethane (C[N+](=O)[O-])", "binding_energy_kcal_per_mol": 7.5}
{"pair": "methanol (CO) with glyoxal (O=CC=O)", "binding_energy_kcal_per_mol": 5.5}
{"pair": "C#CC(C)=C=O with acetone (CC(C)=O)", "binding_energy_kcal_per_mol": 4.7}
{"pair": "dimethylamine (CNC) with chloromethane (CCl)", "binding_energy_kcal_per_mol": 4.0}
{"pair": "CS/C=C/Br with hydrogen cyanide (C#N)", "binding_energy_kcal_per_mol": 4.2}
{"pair": "FC(F)C1=CC1 with methanol (CO)", "binding_energy_kcal_per_mol": 3.9}
{"pair": "C/N=C/C=O with phenol (Oc1ccccc1)", "binding_energy_kcal_per_mol": 7.8}
{"pair": "CC(O)O with hydrogen sulfide (S)", "binding_energy_kcal_per_mol": 4.7}
{"pair": "fluorine (FF) with sulfur dioxide (O=S=O)", "binding_energy_kcal_per_mol": 0.9}
{"pair": "C[SiH2]C(N)=O with acetamide (CC(N)=O)", "binding_energy_kcal_per_mol": 14.8}
{"pair": "C[S@@](=O)/C=C/O with ethane (CC)", "binding_energy_kcal_per_mol": 2.4}
{"pair": "CC[C@@H]1CS1 with dimethylamine (CNC)", "binding_energy_kcal_per_mol": 4.9}